Computed enthalpies of isomers (gas phase, 298.15 K, from a machine-learned potential, ±0.4 kcal/mol)

C6H13BrOSi:

isomer	relative enthalpy (kcal/mol)
C[Si](C)(C)[C@H](Br)CC=O	0.0
CC(=O)C[C@H](Br)CC[SiH3]	21.5
CC(=O)CCC[C@H]([SiH3])Br	23.1
C[Si](C)(C)CO/C=C/Br	23.6

C5H11F2P:

isomer	relative enthalpy (kcal/mol)
CP(C)CCC(F)F	0.0
CC(C)[P@H]CC(F)F	6.4
CP(C)C[C@H](F)CF	8.2
CP(C)[C@H](F)CCF	9.3

C5H2F4N2O:

isomer	relative enthalpy (kcal/mol)
Fc1nccc(OC(F)(F)F)n1	0.0
O=Cc1cc(F)nn1C(F)(F)F	32.5